**Reaction thermochemistry, calculated (isolated molecules, 298.15 K, from a machine-learned potential, ±0.7 kcal/mol)**

reaction	type	reaction enthalpy (kcal/mol)
C=CCC=Cc1cccc(O)c1 + ClCl -> C=CCC=Cc1cc(O)cc(Cl)c1 + Cl	chlorination of the aromatic ring	-29.3
C=CCC=Cc1cccc(O)c1 + [H][H] -> C=CCCCc1cccc(O)c1	hydrogenation of the C=C bond	-26.8
C=CCC=Cc1cccc(O)c1 + [H][H] -> CCCC=Cc1cccc(O)c1	hydrogenation of the C=C bond	-30.3
C=CCC=Cc1cccc(O)c1 + O -> OCCCC=Cc1cccc(O)c1	addition of water to the C=C bond	-8.7
C=CCC=Cc1cccc(S)c1 + Cl -> CC(Cl)CC=Cc1cccc(S)c1	addition of hydrogen chloride to the C=C bond	-18.2
C=CCC=Cc1cccc(S)c1 + O -> CC(O)CC=Cc1cccc(S)c1	addition of water to the C=C bond	-13.9
C=CCC=Cc1cccc(S)c1 + O[N+](=O)[O-] -> C=CCC=Cc1cc(S)ccc1[N+](=O)[O-] + O	nitration of the aromatic ring with nitric acid	-27.3
C=CCC=Cc1cccc(S)c1 + [H][H] -> CCCC=Cc1cccc(S)c1	hydrogenation of the C=C bond	-30.4
C=CCC=Cc1cccc(SC)c1 + Br -> CSc1cccc(C=CCC(C)Br)c1	addition of hydrogen bromide to the C=C bond	-19.9
C=CCC=Cc1cccc(SC)c1 + O -> CSc1cccc(C=CCCCO)c1	addition of water to the C=C bond	-8.6
C=CCC=Cc1cccc(SC)c1 + C -> C=CCC=C + CSc1cccc(C)c1	exchange of groups with methane	8.1
C=CCC=Cc1cccc(SC)c1 + ClCl -> C=CCC=Cc1cccc(SCCl)c1 + Cl	chlorination of a saturated carbon	-26.6